# Conformers, calculated (isolated molecules, atoms numbered as in the SMILES, hydrogens last, ±0.4 kJ/mol)

## O=C(CCc1ncc(Cl)o1)[C@H]1C[C@H](NO)CCc2ccccc21

conformer,shape,relative energy (kJ/mol)
1,O1-C2-C3-C4 -113°; C2-C3-C4-C5 -76°; C3-C4-C5-N6 -31°; O1-C2-C11-C12 -35°; C12-C13-N14-O15 50°,0.00
2,O1-C2-C3-C4 -42°; C2-C3-C4-C5 -71°; C3-C4-C5-N6 111°; O1-C2-C11-C12 -12°; C12-C13-N14-O15 67°,9.31
3,O1-C2-C3-C4 -3°; C2-C3-C4-C5 -63°; C3-C4-C5-N6 149°; O1-C2-C11-C12 31°; C12-C13-N14-O15 179°,9.78
4,O1-C2-C3-C4 -17°; C2-C3-C4-C5 172°; C3-C4-C5-N6 -11°; O1-C2-C11-C12 -27°; C12-C13-N14-O15 56°,11.48
5,O1-C2-C3-C4 -3°; C2-C3-C4-C5 -63°; C3-C4-C5-N6 149°; O1-C2-C11-C12 -25°; C12-C13-N14-O15 56°,12.57

## O=C(CCc1ncc(Cl)o1)[C@H]1C[C@@H](NO)CCc2ccccc21

conformer,shape,relative energy (kJ/mol)
1,O1-C2-C3-C4 35°; C2-C3-C4-C5 67°; C3-C4-C5-N6 1°; O1-C2-C11-C12 -3°; C12-C13-N14-O15 175°,0.00
2,O1-C2-C3-C4 -14°; C2-C3-C4-C5 176°; C3-C4-C5-N6 -59°; O1-C2-C11-C12 -20°; C12-C13-N14-O15 57°,5.37
3,O1-C2-C3-C4 -42°; C2-C3-C4-C5 -65°; C3-C4-C5-N6 0°; O1-C2-C11-C12 -110°; C12-C13-N14-O15 -57°,5.48
4,O1-C2-C3-C4 22°; C2-C3-C4-C5 61°; C3-C4-C5-N6 -164°; O1-C2-C11-C12 -17°; C12-C13-N14-O15 57°,7.00
5,O1-C2-C3-C4 10°; C2-C3-C4-C5 179°; C3-C4-C5-N6 119°; O1-C2-C11-C12 9°; C12-C13-N14-O15 70°,8.50

## O=C(CCc1nncs1)[C@]12CCCCC[C@@H]1CCCC2

conformer,shape,relative energy (kJ/mol)
1,O1-C2-C3-C4 -5°; C2-C3-C4-C5 179°; C3-C4-C5-N6 0°; O1-C2-C10-C11 116°; C2 on C10 axial; C11 on C10 equatorial; C15 on C16 equatorial,0.00
2,O1-C2-C3-C4 10°; C2-C3-C4-C5 180°; C3-C4-C5-N6 -5°; O1-C2-C10-C11 144°; C2 on C10 axial; C11 on C10 equatorial; C15 on C16 equatorial,3.22
3,O1-C2-C3-C4 -25°; C2-C3-C4-C5 -66°; C3-C4-C5-N6 -49°; O1-C2-C10-C11 -69°; C2 on C10 axial; C11 on C10 equatorial; C15 on C16 equatorial,6.74
4,O1-C2-C3-C4 -34°; C2-C3-C4-C5 -66°; C3-C4-C5-N6 -73°; O1-C2-C10-C11 -22°,12.85
5,O1-C2-C3-C4 -31°; C2-C3-C4-C5 -65°; C3-C4-C5-N6 -66°; O1-C2-C10-C11 -22°,13.12

## O=C(CCc1nnn[nH]1)O/C=N/O

conformer,shape,relative energy (kJ/mol)
1,O1-C2-C3-C4 -2°; C2-C3-C4-C5 71°; C3-C4-C5-N6 108°; O1-C2-O10-C11 0°; C2-O10-C11-N12 -178°; hydrogen bond N9-H···O1 2.17 Å,0.00
2,O1-C2-C3-C4 -5°; C2-C3-C4-C5 72°; C3-C4-C5-N6 109°; O1-C2-O10-C11 -2°; C2-O10-C11-N12 172°; hydrogen bond N9-H···O1 2.16 Å,0.07
3,O1-C2-C3-C4 -152°; C2-C3-C4-C5 60°; C3-C4-C5-N6 96°; O1-C2-O10-C11 8°; C2-O10-C11-N12 137°; hydrogen bond N9-H···N12 2.30 Å,5.25

## O=C(CCc1nnn[nH]1)O/C=N\O

conformer,shape,relative energy (kJ/mol)
1,O1-C2-C3-C4 180°; C2-C3-C4-C5 73°; C3-C4-C5-N6 91°; O1-C2-O10-C11 0°; C2-O10-C11-N12 170°; hydrogen bond N9-H···O13 1.96 Å,0.00
2,O1-C2-C3-C4 1°; C2-C3-C4-C5 -71°; C3-C4-C5-N6 -107°; O1-C2-O10-C11 2°; C2-O10-C11-N12 -177°; hydrogen bond N9-H···O1 2.18 Å,5.72
3,O1-C2-C3-C4 16°; C2-C3-C4-C5 67°; C3-C4-C5-N6 110°; O1-C2-O10-C11 -15°; C2-O10-C11-N12 -65°; hydrogen bond N9-H···O1 2.16 Å,10.37

## O=C(CCc1nnsn1)c1cnnc2ncncc12

conformer,shape,relative energy (kJ/mol)
1,O1-C2-C3-C4 34°; C2-C3-C4-C5 64°; C3-C4-C5-N6 173°; O1-C2-C10-C11 145°,0.00
2,O1-C2-C3-C4 -24°; C2-C3-C4-C5 -63°; C3-C4-C5-N6 -11°; O1-C2-C10-C11 143°,1.78
3,O1-C2-C3-C4 -99°; C2-C3-C4-C5 -68°; C3-C4-C5-N6 -72°; O1-C2-C10-C11 -149°,3.29
4,O1-C2-C3-C4 4°; C2-C3-C4-C5 -177°; C3-C4-C5-N6 63°; O1-C2-C10-C11 169°,4.87
5,O1-C2-C3-C4 -116°; C2-C3-C4-C5 58°; C3-C4-C5-N6 97°; O1-C2-C10-C11 -146°,5.04